## Geometry and vibrations, computed (gas phase, Å, at the energy minimum)

### CC[C@H]1CC[C@H](C[C@H]2COC[C@@]3(C(=O)O)CCCC[C@H]23)CNC1, C19H33NO3

Frequencies (harmonic, cm-1): 25, 34, 40, 53, 73, 98, 117, 119, 126, 149, 160, 180, 199, 219, 232, 242, 282, 290, 299, 312, 332, 343, 360, 381, 394, 409, 424, 434, 450, 468, 474, 504, 530, 531, 551, 588, 593, 609, 644, 723, 734, 776, 784, 815, 830, 840, 850, 860, 878, 907, 917, 920, 930, 939, 955, 962, 987, 1000, 1011, 1036, 1038, 1044, 1060, 1070, 1076, 1092, 1096, 1108, 1116, 1120, 1128, 1138, 1144, 1155, 1164, 1178, 1182, 1191, 1195, 1205, 1216, 1229, 1238, 1258, 1280, 1281, 1288, 1292, 1296, 1303, 1320, 1322, 1335, 1339, 1347, 1353, 1359, 1364, 1367, 1370, 1377, 1379, 1384, 1387, 1392, 1395, 1400, 1408, 1410, 1414, 1420, 1422, 1424, 1483, 1487, 1490, 1494, 1496, 1497, 1498, 1500, 1505, 1506, 1510, 1512, 1514, 1514, 1528, 1804, 2944, 2950, 2959, 2981, 2993, 2998, 3001, 3005, 3011, 3014, 3015, 3022, 3023, 3028, 3038, 3050, 3054, 3057, 3059, 3064, 3067, 3077, 3080, 3083, 3093, 3093, 3104, 3107, 3111, 3115, 3123, 3540, 3774
Zero-point energy: 1338 kJ/mol
Entropy at 298.15 K (vibrations below 60 cm^-1 counted as 60): 644.8 J/(mol K)
Rotational constants (GHz): 0.625, 0.106, 0.100

56
C19H33NO3
C 0.85 0.09 0.90
H -3.98 -0.13 -5.85
O 3.75 -1.57 3.57
H 0.06 0.16 3.63
C 2.56 -1.07 3.18
C -3.73 -1.19 -5.71
C -0.98 -0.07 -0.92
C -3.24 -0.95 -1.88
C 1.37 0.90 2.09
N -0.39 -0.28 -3.41
O 3.16 -0.56 0.40
C -2.51 -0.07 -0.87
H 3.84 1.27 1.05
H -2.87 0.26 -3.64
H -2.84 0.97 -0.99
H -0.63 -1.11 -0.86
H 2.72 2.10 5.59
H -2.74 -1.35 -6.12
H -1.26 -2.17 -2.91
H -0.24 1.74 0.02
H -3.10 -2.00 -1.61
H 0.50 1.00 -2.08
H -4.31 -0.75 -1.79
H 1.63 1.90 1.70
H 3.48 2.22 3.23
H -3.63 -2.64 -4.12
H -4.43 -1.77 -6.31
C -0.42 0.69 0.29
H 3.57 -2.45 3.91
H 4.23 0.85 4.05
C -3.81 -1.57 -4.24
C 2.29 1.44 4.84
O 1.54 -1.70 3.32
C 3.28 1.25 3.70
C -2.83 -0.80 -3.35
H 0.52 -0.71 -3.44
H -1.18 0.71 1.07
H -2.83 -0.37 0.13
C -1.41 -1.31 -3.58
H -4.83 -1.39 -3.88
H 1.14 3.00 3.94
C 0.97 1.99 4.33
H 4.63 -0.18 1.73
H 2.18 0.99 -0.55
H 0.26 2.09 5.15
C -0.48 0.57 -2.23
C 1.97 -0.01 -0.14
H -1.31 -1.68 -4.60
H -0.52 1.62 2.84
C 0.37 1.13 3.23
H 0.62 -0.92 1.24
C 3.67 0.25 1.43
H -1.15 1.41 -2.44
C 2.71 0.33 2.61
H 1.68 -0.67 -0.96
H 2.12 0.47 5.33

### CC[C@H]1CC[C@H](C[C@@H]2COC[C@]3(C(=O)O)CCCC[C@@H]23)CNC1, C19H33NO3

Frequencies (harmonic, cm-1): 9, 22, 30, 46, 72, 85, 100, 125, 137, 153, 160, 185, 206, 225, 235, 254, 269, 277, 292, 317, 330, 337, 366, 376, 396, 406, 413, 420, 443, 458, 484, 503, 538, 550, 566, 576, 600, 617, 652, 681, 729, 764, 790, 805, 811, 822, 854, 855, 868, 883, 911, 917, 927, 942, 953, 966, 987, 997, 1015, 1017, 1032, 1046, 1058, 1067, 1078, 1082, 1097, 1101, 1115, 1117, 1135, 1140, 1144, 1169, 1177, 1182, 1184, 1190, 1192, 1211, 1215, 1238, 1243, 1252, 1272, 1282, 1287, 1298, 1303, 1311, 1319, 1323, 1337, 1347, 1351, 1356, 1358, 1366, 1371, 1375, 1377, 1380, 1385, 1391, 1392, 1393, 1402, 1408, 1411, 1413, 1416, 1420, 1424, 1480, 1484, 1485, 1490, 1494, 1495, 1496, 1497, 1499, 1502, 1505, 1508, 1511, 1512, 1516, 1795, 2948, 2953, 2980, 2982, 2996, 3008, 3010, 3014, 3015, 3018, 3020, 3022, 3029, 3035, 3037, 3044, 3052, 3055, 3060, 3063, 3074, 3077, 3077, 3080, 3094, 3096, 3102, 3109, 3113, 3117, 3118, 3532, 3750
Zero-point energy: 1338 kJ/mol
Entropy at 298.15 K (vibrations below 60 cm^-1 counted as 60): 646.4 J/(mol K)
Rotational constants (GHz): 0.602, 0.106, 0.103

56
C19H33NO3
H -3.16 -0.40 0.27
H 0.44 0.61 -2.88
H 0.48 2.94 -3.42
C 2.16 1.81 -2.70
H -2.18 -2.81 2.62
O 3.57 1.48 -0.74
H 1.93 3.93 -3.08
H -0.91 2.38 -1.63
H -0.38 2.82 0.01
C -0.04 2.45 -0.96
C 1.97 -0.68 -2.16
H 1.27 -1.46 -1.85
H 0.21 -1.63 1.95
H -1.18 -0.07 -1.23
H 3.04 -1.95 -3.54
H -1.00 -0.69 4.44
C 1.33 3.09 -2.74
H -4.87 -3.34 5.12
C -0.34 0.34 2.12
C 0.59 1.06 -0.82
H -4.14 -3.99 3.66
C -4.37 -3.07 4.19
H 1.73 1.37 -4.75
C 1.26 0.68 -2.15
H -5.08 -2.50 3.59
C -1.25 0.33 0.88
C 2.49 -1.01 -3.56
H 2.79 -0.67 -1.45
C -3.10 -2.28 4.48
H -3.35 -1.36 5.02
H -2.02 -1.67 0.65
H 0.01 -0.94 -0.29
H 3.67 -0.13 -5.14
H -0.41 -2.32 4.17
C -0.47 0.04 -0.41
H -2.46 -2.86 5.15
H 1.63 -1.15 -4.23
H 4.28 0.20 -3.53
C -2.39 -0.69 0.99
O 4.21 2.97 -2.26
N 0.03 -0.95 2.68
H 3.25 2.24 -4.50
H -3.05 0.09 2.90
H 4.38 1.84 -0.35
H 1.37 1.12 -0.05
C 2.62 1.44 -4.12
C 3.41 2.15 -1.90
C -2.29 -1.91 3.23
H -4.05 -1.18 2.25
H 0.57 0.89 1.87
H -1.70 1.32 0.81
C -3.01 -0.87 2.37
H -0.82 0.91 2.92
O 0.86 3.43 -1.45
C -0.89 -1.47 3.67
C 3.36 0.11 -4.13

### CN(CCC(=O)c1ncccc1[C@H](O)S(C)(=O)=O)[C@H]1C[N@]1CN, C14H22N4O4S

Frequencies (harmonic, cm-1): 22, 32, 51, 62, 69, 70, 87, 94, 110, 125, 154, 172, 177, 200, 221, 224, 233, 252, 263, 278, 289, 302, 305, 314, 342, 357, 370, 404, 411, 421, 462, 472, 500, 530, 542, 558, 585, 593, 641, 680, 703, 731, 754, 779, 796, 809, 828, 833, 870, 877, 918, 936, 953, 968, 970, 978, 983, 987, 1004, 1020, 1055, 1075, 1079, 1092, 1110, 1118, 1121, 1141, 1152, 1155, 1160, 1182, 1194, 1212, 1221, 1252, 1267, 1271, 1275, 1278, 1297, 1300, 1326, 1339, 1352, 1353, 1393, 1399, 1401, 1423, 1428, 1445, 1446, 1454, 1464, 1479, 1484, 1494, 1500, 1503, 1505, 1511, 1518, 1615, 1631, 1673, 1733, 2946, 2950, 2988, 3015, 3061, 3062, 3086, 3087, 3093, 3098, 3107, 3108, 3146, 3164, 3183, 3188, 3189, 3214, 3214, 3506, 3557, 3591
Zero-point energy: 970 kJ/mol
Entropy at 298.15 K (vibrations below 60 cm^-1 counted as 60): 669.0 J/(mol K)
Rotational constants (GHz): 0.439, 0.160, 0.138

45
C14H22N4O4S
H -3.23 4.26 2.79
C -2.40 1.20 3.92
H -3.76 2.70 4.65
C -3.04 2.43 3.89
O -2.27 -2.51 2.03
H -1.25 -1.06 3.79
N -1.87 3.01 1.88
H -1.65 1.81 -0.74
H -0.68 3.23 -0.48
H 2.95 -3.96 -2.26
C -0.83 -0.23 -2.51
N 3.44 -3.32 -2.87
H 2.70 -0.25 -0.57
H -0.38 -2.88 0.05
N 1.95 -1.54 -2.14
C 2.75 -0.42 -1.64
C 2.57 -2.25 -3.27
H -0.91 0.21 -3.51
H 1.67 0.14 -3.47
S -1.44 -1.47 1.50
O 0.55 -0.53 3.09
C -1.46 0.88 2.94
H 3.71 -0.24 -2.11
H 0.56 -2.70 1.56
C -0.63 2.14 -0.54
N 0.34 0.25 -1.79
C 0.00 -2.18 0.79
H 0.58 -1.41 0.30
O -2.01 -0.55 0.53
C -0.83 -0.49 2.97
H 0.11 2.22 -2.55
H -1.73 -0.01 -1.95
O 0.84 1.13 1.05
H 0.91 0.12 2.46
H -0.76 -1.31 -2.60
C 1.53 -0.19 -2.44
H 4.22 -2.96 -2.35
C -2.74 3.30 2.85
C 0.35 1.70 -1.61
H 1.35 1.99 -1.31
H -2.62 0.48 4.69
H 3.14 -1.56 -3.90
C -1.24 1.84 1.93
H 1.75 -2.66 -3.87
C -0.25 1.64 0.82